## Computed isomers (gas phase, 298.15 K)

### C12H14OS (±1 kJ/mol)

isomer: enthalpy above the lowest of these (kJ/mol)
C[S@@](=O)[C@@H]1C=C(Cc2ccccc2)C1: 5.5
C[S@@](=O)[C@H]1C=C(Cc2ccccc2)C1: 0.0

### C5H13NO2S (±0.8 kJ/mol)

C[S@@](=O)C[C@H](N)CCO: 7.1
C[S@@](=O)C[C@@H](N)CCO: 0.0

### C6H6O3S (±1.9 kJ/mol)

O=C(O)Cc1ccc(O)s1: 0.0
CSc1cocc1C(=O)O: 30.9
CC(=O)Oc1ccc(S)o1: 66.7
CC(=O)Oc1cocc1S: 78.5
COC(=O)c1cocc1S: 63.3

### C5H6N2O3 (±1.9 kJ/mol)

Nc1cc(CC(=O)O)on1: 0.0
CCc1cc([N+](=O)[O-])on1: 358.2
NCc1ccc([N+](=O)[O-])o1: 280.8
COc1cc(C(N)=O)on1: 58.5

### C9H9NSSi (±2 kJ/mol)

N#Cc1ccc(CC([SiH3])=S)cc1: 47.5
[SiH3]c1cccnc1-c1cccs1: 0.0

### C8H11FO (±0.8 kJ/mol)

C=C/C=C/OCC(=C)CF: 0.0
C=C/C=C\OCC(=C)CF: 2.8

### C5H8BNO5 (±0.9 kJ/mol)

CC(=O)/C=N/OC(=O)CB(O)O: 0.0
CC(=O)/C=N\OC(=O)CB(O)O: 23.8

### C19H27N3OS (±1.4 kJ/mol)

O=C(NC1CCCCC1)N[C@@]12CCc3ccncc3[C@@H]1CCSC2: 0.0
O=C(NC1CCCCC1)N[C@@]12CCc3ccncc3[C@H]1CCSC2: 6.2